## Reaction enthalpies from bond strengths (calculated, isolated molecules, 298.15 K, bond dissociation enthalpies in kJ/mol, from a machine-learned potential, ±2 kJ/mol)

C=CC(O)C(N)=O + hydrogen, [H][H] → water, O + C=CCC(N)=O; broken O-C in C=CC(O)C(N)=O 332.5, H-H in hydrogen, [H][H] 435.4; formed O-H in water, O 496.4, C-H in C=CCC(N)=O 341.2; ΔH 767.9 - 837.6 = -69.7 kJ/mol

CC(C)CC=CC(=O)CCc1ccccc1 + water, O → methanol, CO + CCCC=CC(=O)CCc1ccccc1; broken C-C in CC(C)CC=CC(=O)CCc1ccccc1 367.8, O-H in water, O 496.4; formed C-O in methanol, CO 384.1, C-H in CCCC=CC(=O)CCc1ccccc1 410.1; ΔH 864.2 - 794.2 = 70.0 kJ/mol

NCC(O)CC(N)=O + hydrogen chloride, Cl → NC(=O)CC(O)CCl + ammonia, N; broken C-N in NCC(O)CC(N)=O 369.9, Cl-H in hydrogen chloride, Cl 431.1; formed C-Cl in NC(=O)CC(O)CCl 360.6, N-H in ammonia, N 448.6; ΔH 801.0 - 809.2 = -8.2 kJ/mol

CP(C)C(=O)CC(=O)c1ccccc1 + hydrogen chloride, Cl → O=C(Cl)CC(=O)c1ccccc1 + CPC; broken C-P in CP(C)C(=O)CC(=O)c1ccccc1 276.6, Cl-H in hydrogen chloride, Cl 431.1; formed C-Cl in O=C(Cl)CC(=O)c1ccccc1 349.1, P-H in CPC 335.3; ΔH 707.7 - 684.4 = 23.3 kJ/mol